# Conformers, calculated (isolated molecules, atoms numbered as in the SMILES, hydrogens last, from a machine-learned potential, ±0.004 eV)

## c1ncc2c(n1)NCNC2

conformer: shape, relative energy (eV)
1: differs in other angles, 0.000
2: differs in other angles, 0.122

18
c1ncc2c(n1)NCNC2 conformer 1, 0.000 eV
C -0.07 0.76 -2.71
N -1.37 0.76 -2.42
C -1.67 0.43 -1.16
C -0.73 0.12 -0.20
C 0.61 0.14 -0.64
N 0.94 0.46 -1.90
N 1.61 -0.21 0.21
C 1.32 -0.33 1.64
N 0.05 -0.98 1.87
C -1.03 -0.23 1.23
H 0.20 1.02 -3.72
H -2.73 0.42 -0.90
H 2.54 -0.02 -0.10
H 1.28 0.65 2.12
H 2.11 -0.91 2.10
H 0.09 -1.92 1.48
H -1.95 -0.82 1.29
H -1.20 0.67 1.82

18
c1ncc2c(n1)NCNC2 conformer 2, 0.122 eV
C -0.55 -2.24 1.68
N 0.68 -1.94 2.07
C 1.24 -0.90 1.43
C 0.60 -0.18 0.45
C -0.70 -0.62 0.12
N -1.28 -1.65 0.74
N -1.39 0.01 -0.86
C -0.89 1.24 -1.42
N 0.54 1.11 -1.58
C 1.19 0.99 -0.27
H -1.03 -3.07 2.19
H 2.25 -0.65 1.72
H -2.36 -0.24 -0.96
H -1.16 2.09 -0.77
H -1.34 1.40 -2.40
H 0.90 1.92 -2.07
H 1.07 1.90 0.34
H 2.26 0.84 -0.42

## c1ncc2c(n1)O[C@@H]1CCCC[C@@H]1CC2

1: O7 on C8 equatorial; C14 on C13 axial, 0.000
2: differs in other angles, 0.140
3: O7 on C8 equatorial; C14 on C13 axial, 0.143
4: differs in other angles, 0.150
5: differs in other angles, 0.268

## c1ncc2c(n1)O[C@@H]1CCCC[C@H]1CC2

1: differs in other angles, 0.000
2: differs in other angles, 0.009
3: differs in other angles, 0.177

## c1ncc2c(n1)OCCCC2

1: differs in other angles, 0.000
2: differs in other angles, 0.023

## c1ncc2c(n1)SCN[C@@H](NC[C@@]13CCCCC[C@@H]1CCNC3)C2

1: N9-C10-N11-C12 -69°; C10-N11-C12-C13 -168°; N11-C12-C13-C14 178°; hydrogen bond N11-H···N22 2.08 Å, 0.000
2: N9-C10-N11-C12 -72°; C10-N11-C12-C13 165°; N11-C12-C13-C14 -176°; C12 on C13 equatorial; C14 on C13 axial; C18 on C19 equatorial, 0.090
3: N9-C10-N11-C12 -57°; C10-N11-C12-C13 -172°; N11-C12-C13-C14 178°; C12 on C13 equatorial; C14 on C13 axial; C18 on C19 equatorial, 0.097
4: N9-C10-N11-C12 -72°; C10-N11-C12-C13 163°; N11-C12-C13-C14 58°; C12 on C13 equatorial; C14 on C13 axial; C18 on C19 equatorial, 0.131
5: N9-C10-N11-C12 -177°; C10-N11-C12-C13 171°; N11-C12-C13-C14 46°; C12 on C13 equatorial; C14 on C13 axial; C18 on C19 equatorial, 0.177

## c1ncc2c(n1)SCN[C@@H](NC[C@]13CCCCC[C@H]1CCNC3)C2

1: N9-C10-N11-C12 -58°; C10-N11-C12-C13 -165°; N11-C12-C13-C14 175°; C12 on C13 equatorial; C14 on C13 axial; C18 on C19 equatorial, 0.000
2: N9-C10-N11-C12 -168°; C10-N11-C12-C13 166°; N11-C12-C13-C14 170°; C12 on C13 equatorial; C14 on C13 axial; C18 on C19 equatorial, 0.004
3: N9-C10-N11-C12 75°; C10-N11-C12-C13 -157°; N11-C12-C13-C14 -59°; C12 on C13 equatorial; C14 on C13 axial; C18 on C19 equatorial, 0.128
4: N9-C10-N11-C12 -56°; C10-N11-C12-C13 -171°; N11-C12-C13-C14 -63°; C12 on C13 axial; C14 on C13 equatorial; C18 on C19 axial, 0.140
5: N9-C10-N11-C12 -71°; C10-N11-C12-C13 -93°; N11-C12-C13-C14 60°, 0.152